# Reaction thermochemistry, computed (isolated molecules, 298.15 K, ±0.4 to 0.9 kcal/mol)

reaction	type	heat of reaction (kcal/mol)
CP(C)C1Cc2cnc([N+](=O)[O-])nc21 + O = CP(C)C1Cc2cncnc21 + O[N+](=O)[O-]	reverse of the nitration of the aromatic ring with nitric acid	25.8
CP(CCl)C1Cc2cncnc21 + Cl = CP(C)C1Cc2cncnc21 + ClCl	reverse of the chlorination of a saturated carbon	26.5
c1ccoc1 + O = OC1C=COC1	reverse of the loss of water	7.2
OC1COCC1Br = OC1C=COC1 + Br	reverse of the addition of hydrogen bromide to the C=C bond	11.5
Nc1ccc(-c2ccccc2)nn1 + 2 O = O=[N+]([O-])c1ccc(-c2ccccc2)nn1 + 3 [H][H]	reverse of the reduction of the nitro group with hydrogen	119.6
O=[N+]([O-])c1nnc(-c2ccccc2)cc1Cl + Cl = O=[N+]([O-])c1ccc(-c2ccccc2)nn1 + ClCl	reverse of the chlorination of the aromatic ring	23.5
COc1ccc(C=COCCl)cc1 + Cl = COC=Cc1ccc(OC)cc1 + ClCl	reverse of the chlorination of a saturated carbon	30.3
COCC(Br)c1ccc(OC)cc1 = COC=Cc1ccc(OC)cc1 + Br	reverse of the addition of hydrogen bromide to the C=C bond	11.3